Tautomers, calculated (gas phase, 298.15 K, ±0.018 eV)

tautomer A: tautomer B | ΔH (A to B) (eV) | ΔG (A to B) (eV) | B at equilibrium (%)
- C#CCc1cc(Br)n[nH]1: C#CCc1cc(Br)[nH]n1 | 0.047 | 0.035 | 20
- C#CCc1ccn[nH]1: C#CCc1cc[nH]n1 | -0.007 | -0.010 | 59
- C#CCc1cc[nH]n1: C#CCc1ccn[nH]1 | 0.007 | 0.010 | 41
- C#Cc1cc(-c2ccc(F)cc2)[nH]n1: C#Cc1cc(-c2ccc(F)cc2)n[nH]1 | -0.076 | -0.075 | 95
- C#Cc1cc(-c2ccc(OC)cc2)n[nH]1: C#Cc1cc(-c2ccc(OC)cc2)[nH]n1 | 0.049 | 0.050 | 13
- C#Cc1cc(-c2ccccc2)n[nH]1: C#Cc1cc(-c2ccccc2)[nH]n1 | 0.054 | 0.053 | 11
- C#Cc1cc(-c2ccccc2)[nH]n1: C#Cc1cc(-c2ccccc2)n[nH]1 | -0.054 | -0.053 | 89
- C#Cc1cc(Br)n[nH]1: C#Cc1cc(Br)[nH]n1 | 0.070 | 0.070 | 6
- C#Cc1cc(C#N)n[nH]1: C#Cc1cc(C#N)[nH]n1 | 0.073 | 0.071 | 6
- C#Cc1cc(C#N)[nH]n1: C#Cc1cc(C#N)n[nH]1 | -0.073 | -0.071 | 94
- C#Cc1cc(C(F)(F)F)n[nH]1: C#Cc1cc(C(F)(F)F)[nH]n1 | 0.090 | 0.089 | 3
- C#Cc1cc(CN)n[nH]1: C#Cc1cc(CN)[nH]n1 | -0.025 | -0.010 | 59